Enthalpies of homolysis (calculated, gas phase, 298.15 K, some bonds left out, machine-learned potential, ±0.5 kcal/mol)

CSCC(=O)OC(C)CO

{"bond": "C-S", "radicals_formed": "[CH3] + CC(CO)OC(=O)C[S]", "enthalpy_of_homolysis_kcal_per_mol": 75.1}
{"bond": "C-S", "radicals_formed": "C[S] + [CH2]C(=O)OC(C)CO", "enthalpy_of_homolysis_kcal_per_mol": 68.3}
{"bond": "C-C", "radicals_formed": "[CH2]SC + CC(CO)O[C]=O", "enthalpy_of_homolysis_kcal_per_mol": 84.3}
{"bond": "C-O", "radicals_formed": "CSC[C]=O + CC([O])CO", "enthalpy_of_homolysis_kcal_per_mol": 99.5}
{"bond": "C-O", "radicals_formed": "CSCC([O])=O + C[CH]CO", "enthalpy_of_homolysis_kcal_per_mol": 88.9}
{"bond": "C-C", "radicals_formed": "CSCC(=O)O[CH]CO + [CH3]", "enthalpy_of_homolysis_kcal_per_mol": 91.4}
{"bond": "C-C", "radicals_formed": "C[CH]OC(=O)CSC + [CH2]O", "enthalpy_of_homolysis_kcal_per_mol": 86.7}
{"bond": "C-O", "radicals_formed": "[CH2]C(C)OC(=O)CSC + [OH]", "enthalpy_of_homolysis_kcal_per_mol": 95.6}
{"bond": "C-H", "radicals_formed": "[CH2]SCC(=O)OC(C)CO + [H]", "enthalpy_of_homolysis_kcal_per_mol": 93.8}
{"bond": "C-H", "radicals_formed": "CS[CH]C(=O)OC(C)CO + [H]", "enthalpy_of_homolysis_kcal_per_mol": 86.2}
{"bond": "C-H", "radicals_formed": "CSCC(=O)O[C](C)CO + [H]", "enthalpy_of_homolysis_kcal_per_mol": 98.1}
{"bond": "C-H", "radicals_formed": "[CH2]C(CO)OC(=O)CSC + [H]", "enthalpy_of_homolysis_kcal_per_mol": 103.0}
{"bond": "C-H", "radicals_formed": "CSCC(=O)OC(C)[CH]O + [H]", "enthalpy_of_homolysis_kcal_per_mol": 92.6}
{"bond": "O-H", "radicals_formed": "CSCC(=O)OC(C)C[O] + [H]", "enthalpy_of_homolysis_kcal_per_mol": 106.3}

C=C(C)C(CC(N)=O)N=O

{"bond": "C-C", "radicals_formed": "C=[C]C(CC(N)=O)N=O + [CH3]", "enthalpy_of_homolysis_kcal_per_mol": 98.6}
{"bond": "C-C", "radicals_formed": "C=[C]C + NC(=O)C[CH]N=O", "enthalpy_of_homolysis_kcal_per_mol": 67.8}
{"bond": "C-C", "radicals_formed": "C=C(C)[CH]N=O + [CH2]C(N)=O", "enthalpy_of_homolysis_kcal_per_mol": 52.3}
{"bond": "C-N", "radicals_formed": "C=C(C)C(C[C]=O)N=O + [NH2]", "enthalpy_of_homolysis_kcal_per_mol": 100.1}
{"bond": "C-N", "radicals_formed": "C=C(C)[CH]CC(N)=O + [N]=O", "enthalpy_of_homolysis_kcal_per_mol": 26.8}
{"bond": "C-H", "radicals_formed": "[CH]=C(C)C(CC(N)=O)N=O + [H]", "enthalpy_of_homolysis_kcal_per_mol": 112.1}
{"bond": "C-H", "radicals_formed": "[CH2]C(=C)C(CC(N)=O)N=O + [H]", "enthalpy_of_homolysis_kcal_per_mol": 88.7}
{"bond": "C-H", "radicals_formed": "C=C(C)[C](CC(N)=O)N=O + [H]", "enthalpy_of_homolysis_kcal_per_mol": 63.3}
{"bond": "C-H", "radicals_formed": "C=C(C)C([CH]C(N)=O)N=O + [H]", "enthalpy_of_homolysis_kcal_per_mol": 96.3}
{"bond": "N-H", "radicals_formed": "C=C(C)C(CC([NH])=O)N=O + [H]", "enthalpy_of_homolysis_kcal_per_mol": 112.2}

O=C1CCC(B(O)O)N1

{"bond": "C-B", "radicals_formed": "O=C1CC[CH]N1 + O[B]O", "enthalpy_of_homolysis_kcal_per_mol": 95.3}
{"bond": "B-O", "radicals_formed": "O=C1CCC([B]O)N1 + [OH]", "enthalpy_of_homolysis_kcal_per_mol": 151.4}
{"bond": "C-H", "radicals_formed": "O=C1[CH]CC(B(O)O)N1 + [H]", "enthalpy_of_homolysis_kcal_per_mol": 95.2}
{"bond": "C-H", "radicals_formed": "O=C1C[CH]C(B(O)O)N1 + [H]", "enthalpy_of_homolysis_kcal_per_mol": 97.2}
{"bond": "C-H", "radicals_formed": "O=C1CC[C](B(O)O)N1 + [H]", "enthalpy_of_homolysis_kcal_per_mol": 81.3}
{"bond": "O-H", "radicals_formed": "[O]B(O)C1CCC(=O)N1 + [H]", "enthalpy_of_homolysis_kcal_per_mol": 110.5}
{"bond": "N-H", "radicals_formed": "O=C1CCC(B(O)O)[N]1 + [H]", "enthalpy_of_homolysis_kcal_per_mol": 104.5}

N#CC(O)C=CC(=O)C1CO1

{"bond": "C-C", "radicals_formed": "[C]#N + O=C(C=C[CH]O)C1CO1", "enthalpy_of_homolysis_kcal_per_mol": 83.2}
{"bond": "C-O", "radicals_formed": "N#C[CH]C=CC(=O)C1CO1 + [OH]", "enthalpy_of_homolysis_kcal_per_mol": 70.3}
{"bond": "C-C", "radicals_formed": "N#C[CH]O + [CH]=CC(=O)C1CO1", "enthalpy_of_homolysis_kcal_per_mol": 89.1}
{"bond": "C-C", "radicals_formed": "[CH]=CC(O)C#N + O=[C]C1CO1", "enthalpy_of_homolysis_kcal_per_mol": 98.5}
{"bond": "C-C", "radicals_formed": "N#CC(O)C=C[C]=O + [CH]1CO1", "enthalpy_of_homolysis_kcal_per_mol": 90.2}
{"bond": "C-H", "radicals_formed": "N#C[C](O)C=CC(=O)C1CO1 + [H]", "enthalpy_of_homolysis_kcal_per_mol": 72.3}
{"bond": "O-H", "radicals_formed": "N#CC([O])C=CC(=O)C1CO1 + [H]", "enthalpy_of_homolysis_kcal_per_mol": 109.1}
{"bond": "C-H", "radicals_formed": "N#CC(O)[C]=CC(=O)C1CO1 + [H]", "enthalpy_of_homolysis_kcal_per_mol": 113.9}
{"bond": "C-H", "radicals_formed": "N#CC(O)C=[C]C(=O)C1CO1 + [H]", "enthalpy_of_homolysis_kcal_per_mol": 107.3}
{"bond": "C-H", "radicals_formed": "N#CC(O)C=CC(=O)[C]1CO1 + [H]", "enthalpy_of_homolysis_kcal_per_mol": 96.6}
{"bond": "C-H", "radicals_formed": "N#CC(O)C=CC(=O)C1[CH]O1 + [H]", "enthalpy_of_homolysis_kcal_per_mol": 104.9}

COC(=O)c1cc(C=O)[nH]n1

{"bond": "C-O", "radicals_formed": "[CH3] + [O]C(=O)c1cc(C=O)[nH]n1", "enthalpy_of_homolysis_kcal_per_mol": 88.9}
{"bond": "C-O", "radicals_formed": "C[O] + O=[C]c1cc(C=O)[nH]n1", "enthalpy_of_homolysis_kcal_per_mol": 100.5}
{"bond": "C-C", "radicals_formed": "CO[C]=O + O=Cc1c[c]n[nH]1", "enthalpy_of_homolysis_kcal_per_mol": 111.0}
{"bond": "C-C", "radicals_formed": "COC(=O)c1c[c][nH]n1 + [CH]=O", "enthalpy_of_homolysis_kcal_per_mol": 106.4}
{"bond": "C-H", "radicals_formed": "[CH2]OC(=O)c1cc(C=O)[nH]n1 + [H]", "enthalpy_of_homolysis_kcal_per_mol": 99.4}
{"bond": "C-H", "radicals_formed": "COC(=O)c1[c]c(C=O)[nH]n1 + [H]", "enthalpy_of_homolysis_kcal_per_mol": 122.4}
{"bond": "C-H", "radicals_formed": "COC(=O)c1cc([C]=O)[nH]n1 + [H]", "enthalpy_of_homolysis_kcal_per_mol": 92.6}
{"bond": "N-H", "radicals_formed": "COC(=O)C1=N[N]C(C=O)=C1 + [H]", "enthalpy_of_homolysis_kcal_per_mol": 113.8}

O=P(O)(O)Oc1cccc(Br)c1

{"bond": "O-P", "radicals_formed": "O=[P](O)Oc1cccc(Br)c1 + [OH]", "enthalpy_of_homolysis_kcal_per_mol": 123.4}
{"bond": "O-P", "radicals_formed": "O=[P](O)O + [O]c1cccc(Br)c1", "enthalpy_of_homolysis_kcal_per_mol": 91.8}
{"bond": "C-O", "radicals_formed": "[O]P(=O)(O)O + Brc1c[c]ccc1", "enthalpy_of_homolysis_kcal_per_mol": 106.0}
{"bond": "C-Br", "radicals_formed": "O=P(O)(O)Oc1c[c]ccc1 + [Br]", "enthalpy_of_homolysis_kcal_per_mol": 81.7}
{"bond": "O-H", "radicals_formed": "[O]P(=O)(O)Oc1cccc(Br)c1 + [H]", "enthalpy_of_homolysis_kcal_per_mol": 115.6}
{"bond": "C-H", "radicals_formed": "O=P(O)(O)Oc1[c]ccc(Br)c1 + [H]", "enthalpy_of_homolysis_kcal_per_mol": 115.8}
{"bond": "C-H", "radicals_formed": "O=P(O)(O)Oc1c[c]cc(Br)c1 + [H]", "enthalpy_of_homolysis_kcal_per_mol": 113.0}
{"bond": "C-H", "radicals_formed": "O=P(O)(O)Oc1cc[c]c(Br)c1 + [H]", "enthalpy_of_homolysis_kcal_per_mol": 114.8}
{"bond": "C-H", "radicals_formed": "O=P(O)(O)Oc1[c]c(Br)ccc1 + [H]", "enthalpy_of_homolysis_kcal_per_mol": 116.1}

COC(=O)c1cccc(F)c1C(F)(F)F

{"bond": "C-O", "radicals_formed": "[CH3] + [O]C(=O)c1cccc(F)c1C(F)(F)F", "enthalpy_of_homolysis_kcal_per_mol": 89.2}
{"bond": "C-O", "radicals_formed": "C[O] + O=[C]c1cccc(F)c1C(F)(F)F", "enthalpy_of_homolysis_kcal_per_mol": 99.2}
{"bond": "C-C", "radicals_formed": "CO[C]=O + Fc1ccc[c]c1C(F)(F)F", "enthalpy_of_homolysis_kcal_per_mol": 101.5}
{"bond": "C-F", "radicals_formed": "COC(=O)c1ccc[c]c1C(F)(F)F + [F]", "enthalpy_of_homolysis_kcal_per_mol": 123.0}
{"bond": "C-C", "radicals_formed": "COC(=O)c1[c]c(F)ccc1 + F[C](F)F", "enthalpy_of_homolysis_kcal_per_mol": 103.8}
{"bond": "C-F", "radicals_formed": "COC(=O)c1cccc(F)c1[C](F)F + [F]", "enthalpy_of_homolysis_kcal_per_mol": 118.8}
{"bond": "C-H", "radicals_formed": "[CH2]OC(=O)c1cccc(F)c1C(F)(F)F + [H]", "enthalpy_of_homolysis_kcal_per_mol": 99.9}
{"bond": "C-H", "radicals_formed": "COC(=O)c1[c]ccc(F)c1C(F)(F)F + [H]", "enthalpy_of_homolysis_kcal_per_mol": 115.3}
{"bond": "C-H", "radicals_formed": "COC(=O)c1c[c]cc(F)c1C(F)(F)F + [H]", "enthalpy_of_homolysis_kcal_per_mol": 113.7}
{"bond": "C-H", "radicals_formed": "COC(=O)c1cc[c]c(F)c1C(F)(F)F + [H]", "enthalpy_of_homolysis_kcal_per_mol": 115.9}

C=CC(=O)CC(F)(F)F

{"bond": "C-C", "radicals_formed": "[CH]=C + O=[C]CC(F)(F)F", "enthalpy_of_homolysis_kcal_per_mol": 95.4}
{"bond": "C-C", "radicals_formed": "C=C[C]=O + [CH2]C(F)(F)F", "enthalpy_of_homolysis_kcal_per_mol": 82.6}
{"bond": "C-C", "radicals_formed": "[CH2]C(=O)C=C + F[C](F)F", "enthalpy_of_homolysis_kcal_per_mol": 91.7}
{"bond": "C-F", "radicals_formed": "C=CC(=O)C[C](F)F + [F]", "enthalpy_of_homolysis_kcal_per_mol": 126.2}
{"bond": "C-H", "radicals_formed": "[CH]=CC(=O)CC(F)(F)F + [H]", "enthalpy_of_homolysis_kcal_per_mol": 110.6}
{"bond": "C-H", "radicals_formed": "C=[C]C(=O)CC(F)(F)F + [H]", "enthalpy_of_homolysis_kcal_per_mol": 107.6}
{"bond": "C-H", "radicals_formed": "C=CC(=O)[CH]C(F)(F)F + [H]", "enthalpy_of_homolysis_kcal_per_mol": 97.5}